# Conformers of C[S@@](=O)C[C@](N)(Cl)C#N (computed, isolated molecules, atoms numbered as in the SMILES, hydrogens last, ±0.4 kJ/mol)

conformer  shape                                                                                   relative energy (kJ/mol)
1          C1-S2-C4-C5 -166°; S2-C4-C5-N6 70°; C4-C5-N6-H15 -178°; hydrogen bond N6-H···O3 2.03 Å  0.00
2          C1-S2-C4-C5 -100°; S2-C4-C5-N6 49°; C4-C5-N6-H15 172°; hydrogen bond N6-H···O3 2.00 Å   14.34
3          C1-S2-C4-C5 109°; S2-C4-C5-N6 58°; C4-C5-N6-H15 -59°                                    16.15
4          C1-S2-C4-C5 87°; S2-C4-C5-N6 -68°; C4-C5-N6-H15 177°                                    18.82
5          C1-S2-C4-C5 99°; S2-C4-C5-N6 -177°; C4-C5-N6-H15 -58°                                   19.42